**Bond lengths and angles, computed (gas phase, atoms numbered as in the SMILES, hydrogens last)**

**C#C[C@@H]1C[C@@H](OC(C)=O)CO1**

bond: length (Å)
C1#C2: 1.205
C2-C3: 1.472
C3-C4: 1.538
C4-C5: 1.535
C5-O6: 1.439
O6-C7: 1.347
C7-C8: 1.499
C7=O9: 1.204
C5-C10: 1.523
C10-O11: 1.421
O11-C3: 1.421
C1-H12: 1.062
C3-H13: 1.087
C4-H14: 1.087
C4-H15: 1.085
C5-H16: 1.087
C8-H17: 1.084
C8-H18: 1.088
C8-H19: 1.088
C10-H20: 1.085
C10-H21: 1.093

angle: value (degrees)
C1-C2-C3: 179.0
C2-C3-C4: 112.0
C2-C3-O11: 111.3
C4-C3-O11: 104.5
C3-C4-C5: 103.5
C4-C5-O6: 111.7
C4-C5-C10: 103.8
O6-C5-C10: 107.6
C5-O6-C7: 114.9
O6-C7-C8: 111.0
O6-C7-O9: 123.3
C8-C7-O9: 125.7
C5-C10-O11: 105.7
C10-O11-C3: 105.3

**C#C[C@@H]1C[C@@H](OC)CO1**

bond: length (Å)
C1#C2: 1.204
C2-C3: 1.458
C3-C4: 1.527
C4-C5: 1.530
C5-O6: 1.416
O6-C7: 1.410
C5-C8: 1.537
C8-O9: 1.423
O9-C3: 1.422
C1-H10: 1.061
C3-H11: 1.097
C4-H12: 1.087
C4-H13: 1.089
C5-H14: 1.094
C7-H15: 1.093
C7-H16: 1.086
C7-H17: 1.094
C8-H18: 1.092
C8-H19: 1.087

angle: value (degrees)
C1-C2-C3: 177.9
C2-C3-C4: 114.6
C2-C3-O9: 110.1
C4-C3-O9: 103.4
C3-C4-C5: 101.7
C4-C5-O6: 112.8
C4-C5-C8: 103.2
O6-C5-C8: 107.3
C5-O6-C7: 112.7
C5-C8-O9: 107.5
C8-O9-C3: 106.0

**C#C[C@@H]1C[C@@H](S(C)(=O)=O)CO1**

bond: length (Å)
C1#C2: 1.205
C2-C3: 1.470
C3-C4: 1.544
C4-C5: 1.538
C5-S6: 1.785
S6-C7: 1.768
S6=O8: 1.435
S6=O9: 1.435
C5-C10: 1.531
C10-O11: 1.420
O11-C3: 1.423
C1-H12: 1.062
C3-H13: 1.088
C4-H14: 1.088
C4-H15: 1.085
C5-H16: 1.090
C7-H17: 1.088
C7-H18: 1.085
C7-H19: 1.086
C10-H20: 1.093
C10-H21: 1.087

angle: value (degrees)
C1-C2-C3: 178.8
C2-C3-C4: 111.8
C2-C3-O11: 111.1
C4-C3-O11: 104.9
C3-C4-C5: 103.2
C4-C5-S6: 113.2
C4-C5-C10: 104.1
S6-C5-C10: 112.2
C5-S6-C7: 105.3
C5-S6-O8: 107.7
C5-S6-O9: 107.0
C7-S6-O8: 108.0
C7-S6-O9: 107.8
O8-S6-O9: 120.1

**C#C[C@@H]1C[C@H](S(C)(=O)=O)CO1**

bond: length (Å)
C1#C2: 1.204
C2-C3: 1.458
C3-C4: 1.549
C4-C5: 1.533
C5-S6: 1.789
S6-C7: 1.766
S6=O8: 1.435
S6=O9: 1.435
C5-C10: 1.525
C10-O11: 1.417
O11-C3: 1.426
C1-H12: 1.062
C3-H13: 1.095
C4-H14: 1.087
C4-H15: 1.087
C5-H16: 1.090
C7-H17: 1.086
C7-H18: 1.085
C7-H19: 1.088
C10-H20: 1.095
C10-H21: 1.087

angle: value (degrees)
C1-C2-C3: 178.4
C2-C3-C4: 113.8
C2-C3-O11: 109.3
C4-C3-O11: 106.0
C3-C4-C5: 103.5
C4-C5-S6: 113.0
C4-C5-C10: 103.5
S6-C5-C10: 112.4
C5-S6-C7: 105.6
C5-S6-O8: 107.1
C5-S6-O9: 107.0
C7-S6-O8: 108.1
C7-S6-O9: 108.1
O8-S6-O9: 120.1

**C#C[C@@H]1C[C@H]([N+](=O)[O-])CO1**

bond: length (Å)
C1#C2: 1.205
C2-C3: 1.470
C3-C4: 1.532
C4-C5: 1.523
C5-N6: 1.508
N6=O7: 1.222
N6-O8: 1.217
C5-C9: 1.543
C9-O10: 1.418
O10-C3: 1.422
C1-H11: 1.062
C3-H12: 1.087
C4-H13: 1.087
C4-H14: 1.085
C5-H15: 1.086
C9-H16: 1.091
C9-H17: 1.084

angle: value (degrees)
C1-C2-C3: 177.7
C2-C3-C4: 111.7
C2-C3-O10: 111.5
C4-C3-O10: 103.3
C3-C4-C5: 102.4
C4-C5-N6: 113.9
C4-C5-C9: 104.6
N6-C5-C9: 109.9
C5-N6-O7: 115.1
C5-N6-O8: 119.6
O7-N6-O8: 125.3
C5-C9-O10: 105.2
C9-O10-C3: 106.2

**C#C[C@@H]1C[C@@H](c2ccccc2)CO1**

bond: length (Å)
C1#C2: 1.206
C2-C3: 1.472
C3-C4: 1.529
C4-C5: 1.545
C5-C6: 1.505
C6:C7: 1.397
C7:C8: 1.388
C8:C9: 1.393
C9:C10: 1.388
C10:C11: 1.392
C5-C12: 1.547
C12-O13: 1.426
O13-C3: 1.419
C11:C6: 1.392
C1-H14: 1.062
C3-H15: 1.088
C4-H16: 1.087
C4-H17: 1.089
C5-H18: 1.089
C7-H19: 1.083
C8-H20: 1.081
C9-H21: 1.081
C10-H22: 1.081
C11-H23: 1.083
C12-H24: 1.086
C12-H25: 1.092

angle: value (degrees)
C1-C2-C3: 178.4
C2-C3-C4: 111.9
C2-C3-O13: 111.6
C4-C3-O13: 103.4
C3-C4-C5: 103.0
C4-C5-C6: 112.9
C4-C5-C12: 102.7
C6-C5-C12: 114.1
C5-C6-C7: 120.6
C5-C6-C11: 120.8
C7-C6-C11: 118.6
C6-C7-C8: 120.7
C7-C8-C9: 120.2
C8-C9-C10: 119.6